Reaction enthalpies from bond strengths, calculated (gas phase, 298.15 K, bond dissociation enthalpies in kJ/mol, from a machine-learned potential, ±2 kJ/mol):

C#Cc1ccnc(N)c1 + CCl → C#CC + Nc1cc(Cl)ccn1: ΔH -1.8 kJ/mol
  broken: C-C in C#Cc1ccnc(N)c1 580.0, C-Cl in CCl 349.7
  formed: C-C in C#CC 528.0, C-Cl in Nc1cc(Cl)ccn1 403.5

C#Cc1ccnc(S(C)(=O)=O)c1 + OO → CS(=O)(=O)O + C#Cc1ccnc(O)c1: ΔH -331.6 kJ/mol
  broken: S-C in C#Cc1ccnc(S(C)(=O)=O)c1 319.1, O-O in OO 209.5
  formed: S-O in CS(=O)(=O)O 378.3, C-O in C#Cc1ccnc(O)c1 481.9